Enthalpies of homolysis (computed, gas phase, 298.15 K, ±0.5 kcal/mol)

**C=CCCCCCc1ccccc1**

| bond | radicals formed | enthalpy of homolysis (kcal/mol) |
| --- | --- | --- |
| C-H | C=CCCCCCc1cc[c]cc1 + [H] | 112.8 |
| C-H | C=CCCCCCc1c[c]ccc1 + [H] | 112.4 |
| C-H | C=CCCCCCc1[c]cccc1 + [H] | 112.3 |
| C-H | [CH]=CCCCCCc1ccccc1 + [H] | 111.3 |
| C-H | C=[C]CCCCCc1ccccc1 + [H] | 107.5 |
| C-C | [CH2]CCCCC=C + [c]1ccccc1 | 102.8 |
| C-C | [CH]=C + [CH2]CCCCc1ccccc1 | 100.3 |
| C-H | C=CC[CH]CCCc1ccccc1 + [H] | 99.0 |
| C-H | C=CCC[CH]CCc1ccccc1 + [H] | 98.2 |
| C-H | C=CCCC[CH]Cc1ccccc1 + [H] | 97.7 |
| C-C | [CH2]CCC=C + [CH2]Cc1ccccc1 | 89.7 |
| C-C | [CH2]CC=C + [CH2]CCc1ccccc1 | 89.3 |
| C-H | C=CCCCC[CH]c1ccccc1 + [H] | 88.1 |
| C-H | C=C[CH]CCCCc1ccccc1 + [H] | 85.0 |
| C-C | [CH2]CCCC=C + [CH2]c1ccccc1 | 77.3 |
| C-C | [CH2]C=C + [CH2]CCCc1ccccc1 | 74.4 |

**CC(C)CCCCCC(=O)O**

| bond | radicals formed | enthalpy of homolysis (kcal/mol) |
| --- | --- | --- |
| O-H | CC(C)CCCCCC([O])=O + [H] | 109.4 |
| C-O | CC(C)CCCCC[C]=O + [OH] | 109.4 |
| C-H | [CH2]C(C)CCCCCC(=O)O + [H] | 101.7 |
| C-H | CC(C)CCC[CH]CC(=O)O + [H] | 99.9 |
| C-H | CC(C)CC[CH]CCC(=O)O + [H] | 99.2 |
| C-H | CC(C)[CH]CCCCC(=O)O + [H] | 99.1 |
| C-H | CC(C)C[CH]CCCC(=O)O + [H] | 98.6 |
| C-H | C[C](C)CCCCCC(=O)O + [H] | 96.8 |
| C-H | CC(C)CCCC[CH]C(=O)O + [H] | 93.9 |
| C-C | [CH2]CCCCC(C)C + O=[C]O | 93.3 |
| C-C | [CH2]CCC(C)C + [CH2]CC(=O)O | 89.3 |
| C-C | [CH2]CC(C)C + [CH2]CCC(=O)O | 89.0 |
| C-C | [CH2]C(C)C + [CH2]CCCC(=O)O | 88.7 |
| C-C | [CH3] + C[CH]CCCCCC(=O)O | 88.0 |
| C-C | C[CH]C + [CH2]CCCCC(=O)O | 87.2 |
| C-C | [CH2]CCCC(C)C + [CH2]C(=O)O | 86.1 |

**OCc1cc(CO)on1**

| bond | radicals formed | enthalpy of homolysis (kcal/mol) |
| --- | --- | --- |
| C-H | OCc1[c]c(CO)on1 + [H] | 121.6 |
| O-H | [O]Cc1cc(CO)on1 + [H] | 106.3 |
| C-C | OCc1c[c]on1 + [CH2]O | 106.2 |
| O-H | [O]Cc1cc(CO)no1 + [H] | 105.9 |
| C-C | [CH2]O + OCc1c[c]no1 | 104.6 |
| C-O | [OH] + [CH2]c1cc(CO)on1 | 83.8 |
| C-H | O[CH]c1cc(CO)on1 + [H] | 82.9 |
| C-H | O[CH]c1cc(CO)no1 + [H] | 81.6 |
| C-O | [CH2]c1cc(CO)no1 + [OH] | 79.7 |

**O=C(Nc1ccc(NS(=O)(=O)c2ccccc2)cc1)c1nnsn1**

| bond | radicals formed | enthalpy of homolysis (kcal/mol) |
| --- | --- | --- |
| C-N | [NH]C(=O)c1nnsn1 + O=S(=O)(Nc1cc[c]cc1)c1ccccc1 | 115.7 |
| C-H | O=C(Nc1ccc(NS(=O)(=O)c2[c]cccc2)cc1)c1nnsn1 + [H] | 114.4 |
| C-H | O=C(Nc1c[c]c(NS(=O)(=O)c2ccccc2)cc1)c1nnsn1 + [H] | 113.8 |
| C-H | O=C(Nc1[c]cc(NS(=O)(=O)c2ccccc2)cc1)c1nnsn1 + [H] | 113.7 |
| C-H | O=C(Nc1ccc(NS(=O)(=O)c2c[c]ccc2)cc1)c1nnsn1 + [H] | 113.2 |
| C-H | O=C(Nc1ccc(NS(=O)(=O)c2cc[c]cc2)cc1)c1nnsn1 + [H] | 113.1 |
| C-N | O=C(Nc1cc[c]cc1)c1nnsn1 + [NH]S(=O)(=O)c1ccccc1 | 105.5 |
| C-C | O=[C]Nc1ccc(NS(=O)(=O)c2ccccc2)cc1 + [c]1nnsn1 | 103.8 |
| N-H | O=C([N]c1ccc(NS(=O)(=O)c2ccccc2)cc1)c1nnsn1 + [H] | 98.9 |
| N-H | O=C(Nc1ccc([N]S(=O)(=O)c2ccccc2)cc1)c1nnsn1 + [H] | 89.6 |
| C-N | O=[C]c1nnsn1 + [NH]c1ccc(NS(=O)(=O)c2ccccc2)cc1 | 88.8 |
| C-S | O=C(Nc1ccc(N[S](=O)=O)cc1)c1nnsn1 + [c]1ccccc1 | 85.7 |
| N-S | [NH]c1ccc(NC(=O)c2nnsn2)cc1 + O=[S](=O)c1ccccc1 | 60.7 |

**CC(=O)Oc1ccc(C=O)[nH]1**

| bond | radicals formed | enthalpy of homolysis (kcal/mol) |
| --- | --- | --- |
| C-H | CC(=O)Oc1[c]cc(C=O)[nH]1 + [H] | 120.9 |
| C-H | CC(=O)Oc1c[c]c(C=O)[nH]1 + [H] | 119.9 |
| C-C | CC(=O)Oc1cc[c][nH]1 + [CH]=O | 111.2 |
| C-O | CC([O])=O + O=Cc1cc[c][nH]1 | 105.9 |
| C-H | [CH2]C(=O)Oc1ccc(C=O)[nH]1 + [H] | 98.0 |
| C-C | [CH3] + O=[C]Oc1ccc(C=O)[nH]1 | 95.9 |
| N-H | CC(=O)OC1=CC=C(C=O)[N]1 + [H] | 92.3 |
| C-H | CC(=O)Oc1ccc([C]=O)[nH]1 + [H] | 91.8 |
| C-O | C[C]=O + [O]c1ccc(C=O)[nH]1 | 60.2 |

**CN(C)CCCCCC(F)(F)F**

| bond | radicals formed | enthalpy of homolysis (kcal/mol) |
| --- | --- | --- |
| C-F | CN(C)CCCCC[C](F)F + [F] | 127.5 |
| C-C | [CH2]CCCCN(C)C + F[C](F)F | 101.7 |
| C-H | CN(C)CCCC[CH]C(F)(F)F + [H] | 101.2 |
| C-H | CN(C)CCC[CH]CC(F)(F)F + [H] | 99.5 |
| C-H | CN(C)CC[CH]CCC(F)(F)F + [H] | 98.8 |
| C-H | CN(C)C[CH]CCCC(F)(F)F + [H] | 98.0 |
| C-C | [CH2]CCCN(C)C + [CH2]C(F)(F)F | 92.9 |
| C-H | [CH2]N(C)CCCCCC(F)(F)F + [H] | 92.6 |
| C-H | CN(C)[CH]CCCCC(F)(F)F + [H] | 92.0 |
| C-C | [CH2]CCN(C)C + [CH2]CC(F)(F)F | 89.8 |
| C-C | [CH2]CN(C)C + [CH2]CCC(F)(F)F | 88.8 |
| C-C | [CH2]N(C)C + [CH2]CCCC(F)(F)F | 80.6 |
| C-N | C[N]C + [CH2]CCCCC(F)(F)F | 79.0 |
| C-N | [CH3] + C[N]CCCCCC(F)(F)F | 77.8 |

**Brc1ccc(C2CC2)nn1**

| bond | radicals formed | enthalpy of homolysis (kcal/mol) |
| --- | --- | --- |
| C-C | Brc1cc[c]nn1 + [CH]1CC1 | 113.2 |
| C-H | Brc1[c]cc(C2CC2)nn1 + [H] | 112.4 |
| C-H | Brc1c[c]c(C2CC2)nn1 + [H] | 111.3 |
| C-H | Brc1ccc(C2[CH]C2)nn1 + [H] | 109.0 |
| C-H | Brc1ccc([C]2CC2)nn1 + [H] | 101.5 |
| C-Br | [Br] + [c]1ccc(C2CC2)nn1 | 78.0 |

**CSN1CC(C#N)CC1=O**

| bond | radicals formed | enthalpy of homolysis (kcal/mol) |
| --- | --- | --- |
| C-C | CSN1C[CH]CC1=O + [C]#N | 116.5 |
| C-H | CSN1CC(C#N)[CH]C1=O + [H] | 97.1 |
| C-H | [CH2]SN1CC(C#N)CC1=O + [H] | 96.1 |
| C-H | CSN1[CH]C(C#N)CC1=O + [H] | 94.8 |
| C-H | CSN1C[C](C#N)CC1=O + [H] | 90.1 |
| N-S | C[S] + N#CC1C[N]C(=O)C1 | 72.7 |
| C-S | [CH3] + N#CC1CC(=O)N([S])C1 | 65.5 |